Reaction enthalpies from bond strengths (calculated, isolated molecules, 298.15 K, bond dissociation enthalpies in kcal/mol, from a machine-learned potential, ±0.5 kcal/mol):

CC(=O)N1CC1CN + hydrogen chloride, Cl -> NCl + CC(=O)N1CC1C: ΔH 26.9 kcal/mol
  broken: N-C in CC(=O)N1CC1CN 84.9, Cl-H in hydrogen chloride, Cl 103.0
  formed: N-Cl in NCl 61.3, C-H in CC(=O)N1CC1C 99.7

CC(=O)N1CC1S(C)(=O)=O + hydrogen bromide, Br -> bromomethane, CBr + CS(=O)(=O)C1CN1C=O: ΔH 13.3 kcal/mol
  broken: C-C in CC(=O)N1CC1S(C)(=O)=O 91.5, Br-H in hydrogen bromide, Br 87.2
  formed: C-Br in bromomethane, CBr 70.2, C-H in CS(=O)(=O)C1CN1C=O 95.2